## Conformers of NC[C@@H]1CCC[C@H](Cc2ccccc2)N1, computed (isolated molecules, atoms numbered as in the SMILES, hydrogens last, ±0.4 kJ/mol)

conformer  shape                                                                                                                 ΔE (kJ/mol)
1          H16-N1-C2-C3 173°; N1-C2-C3-C4 58°; C6-C7-C8-C9 177°; C7-C8-C9-C10 100°; C2 on C3 equatorial; C8 on C7 equatorial     0.00
2          H16-N1-C2-C3 -165°; N1-C2-C3-C4 -178°; C6-C7-C8-C9 -50°; C7-C8-C9-C10 105°; C2 on C3 equatorial; C8 on C7 equatorial  3.21
3          H16-N1-C2-C3 70°; N1-C2-C3-C4 -174°; C6-C7-C8-C9 -64°; C7-C8-C9-C10 92°; C2 on C3 equatorial; C8 on C7 equatorial     3.89
4          H16-N1-C2-C3 52°; N1-C2-C3-C4 -180°; C6-C7-C8-C9 65°; C7-C8-C9-C10 74°; C2 on C3 equatorial; C8 on C7 equatorial      4.74
5          H16-N1-C2-C3 -169°; N1-C2-C3-C4 -65°; C6-C7-C8-C9 65°; C7-C8-C9-C10 75°; C2 on C3 equatorial; C8 on C7 equatorial     7.09